# Enthalpies of isomers, calculated (gas phase, 298.15 K)

## C5H9NO3S (±0.2 kcal/mol)

isomer: enthalpy above the lowest of these (kcal/mol)
- CS(=O)(=O)[C@@H]1N[C@H]1[C@H]1CO1: 0.0
- CS(=O)(=O)[C@@H]1N[C@H]1[C@@H]1CO1: 0.2
- CS(=O)(=O)[C@@H]1N[C@@H]1[C@H]1CO1: 2.1
- CS(=O)(=O)[C@@H]1N[C@@H]1[C@@H]1CO1: 3.1

## C11H14O4S (±0.7 kcal/mol)

- CC(=O)O[C@@H](CS(C)(=O)=O)c1ccccc1: 0.0
- CS(=O)(=O)CC(=O)OCCc1ccccc1: 3.5
- COc1ccc(/C=C(\O)CS(C)(=O)=O)cc1: 25.5

## C16H15NO (±0.8 kcal/mol)

- OCc1ccc2c(Cc3ccccc3)c[nH]c2c1: 0.0
- COc1c[nH]c2cc(Cc3ccccc3)ccc12: 11.3

## C10H18O2S (±0.2 kcal/mol)

- CS(=O)(=O)[C@@H]1CCC[C@@H]2CC[C@@H]2C1: 0.0
- CS(=O)(=O)[C@@H]1CCC[C@@H]2CC[C@H]2C1: 0.9
- CS(=O)(=O)[C@@H]1CCC[C@H]2CC[C@@H]2C1: 1.5
- CS(=O)(=O)[C@@H]1CCC[C@H]2CC[C@H]2C1: 1.7

## C11H18 (±0.2 kcal/mol)

- C=C[C@@H](C)C[C@H](C=C)C1CC1: 0.0
- C=C[C@@H](C)C[C@@H](C=C)C1CC1: 0.2

## C10H12FN (±0.2 kcal/mol)

- FC/C=N/CCc1ccccc1: 0.0
- FC/C=N\CCc1ccccc1: 2.5